Computed positions (Å), displacements from the relaxed shape (Å), forces (kcal/mol/Å, ±0.2) and work on the way back, half of force times distance (kcal/mol), distorted molecules. Atoms in the order of the SMILES, hydrogens last

N#CC(C#N)Cc1ccccc1:

{"atoms": ["N", "C", "C", "C", "N", "C", "C", "C", "C", "C", "C", "C", "H", "H", "H", "H", "H", "H", "H", "H"],
 "positions": [[0.707, -2.859, -1.475], [0.613, -1.744, -1.758], [0.508, -0.313, -2.072], [1.242, -0.007, -3.306], [1.831, 0.289, -4.256], [1.03, 0.556, -0.9], [0.18, 0.396, 0.328], [0.471, -0.582, 1.277], [-0.344, -0.745, 2.392], [-1.33, 0.095, 2.394], [-1.751, 1.052, 1.627], [-0.936, 1.211, 0.513], [-0.546, -0.084, -2.24], [1.021, 1.59, -1.24], [2.065, 0.277, -0.703], [1.333, -1.222, 1.141], [-0.11, -1.508, 3.119], [-2.088, -0.055, 3.435], [-2.608, 1.695, 1.763], [-1.162, 1.983, -0.213]],
 "displacements": [[0.0, 0.0, 0.0], [0.0, 0.0, 0.0], [0.0, 0.0, 0.0], [0.0, 0.0, 0.0], [0.0, 0.0, 0.0], [0.0, 0.0, 0.0], [0.0, 0.0, 0.0], [0.0, 0.0, 0.0], [0.0, 0.0, 0.0], [0.126, 0.025, -0.174], [0.0, 0.0, 0.0], [0.0, 0.0, 0.0], [0.0, 0.0, 0.0], [0.0, 0.0, 0.0], [0.0, 0.0, 0.0], [0.0, 0.0, 0.0], [0.0, 0.0, 0.0], [0.0, 0.0, 0.0], [0.0, 0.0, 0.0], [0.0, 0.0, 0.0]],
 "forces": [[0.1, -1.3, 0.5], [-0.4, 1.5, -0.4], [0.7, -0.1, 0.0], [0.6, 0.4, -1.1], [-0.7, -0.4, 1.0], [0.4, -0.8, 0.2], [0.6, 0.8, -1.3], [19.4, -11.6, -6.7], [96.5, -50.6, -42.0], [-161.9, -31.8, 221.3], [2.7, 69.2, -92.7], [-1.2, 15.2, -18.0], [-0.2, 0.0, 0.0], [0.1, 0.3, 0.0], [-0.6, 0.3, -0.1], [1.7, 0.5, -2.5], [-7.8, 5.2, 2.0], [47.1, 9.4, -64.7], [0.9, -6.3, 7.0], [1.9, 0.1, -2.5]],
 "work": [[0.0], [0.0], [0.0], [0.0], [0.0], [0.0], [0.0], [0.0], [0.0], [29.9], [0.0], [0.0], [0.0], [0.0], [0.0], [0.0], [0.0], [0.0], [0.0], [0.0]]}

Sum of the work: 29.9 kcal/mol. Energy above the relaxed shape: 32.7 kcal/mol

CO/C(C[N+](=O)[O-])=N/C[Si](C)(C)C:

{"atoms": ["C", "O", "C", "C", "N", "O", "O", "N", "C", "Si", "C", "C", "C", "H", "H", "H", "H", "H", "H", "H", "H", "H", "H", "H", "H", "H", "H", "H", "H"],
 "positions": [[-0.583, 2.56, -2.544], [0.241, 1.25, -2.754], [0.187, 0.274, -2.038], [1.112, -0.728, -2.398], [2.293, -0.824, -1.36], [2.396, -1.853, -0.768], [2.983, 0.125, -1.144], [-0.749, 0.36, -1.081], [-0.835, -0.888, -0.277], [-0.455, -0.358, 1.594], [-0.61, -1.869, 2.647], [1.364, 0.261, 1.743], [-1.706, 0.907, 2.122], [-0.321, 3.268, -3.175], [-1.69, 2.163, -2.661], [-0.434, 2.775, -1.434], [0.651, -1.789, -2.422], [1.578, -0.567, -3.304], [-0.177, -1.685, -0.446], [-1.904, -1.201, -0.252], [-0.009, -2.815, 2.237], [-0.402, -1.679, 3.686], [-1.699, -2.314, 2.5], [1.486, 0.592, 2.774], [1.384, 1.13, 1.018], [1.956, -0.557, 1.468], [-1.591, 1.762, 1.368], [-1.516, 1.213, 3.108], [-2.733, 0.535, 2.075]],
 "displacements": [[0.013, 0.105, -0.023], [-0.049, -0.121, 0.043], [0.042, -0.023, -0.042], [-0.031, 0.039, -0.022], [0.03, -0.001, 0.022], [-0.051, 0.027, 0.028], [0.069, -0.069, 0.085], [-0.008, 0.118, 0.017], [0.014, 0.017, -0.061], [0.025, 0.04, 0.021], [0.057, 0.057, 0.018], [0.111, -0.013, 0.05], [0.01, 0.002, 0.047], [0.012, 0.038, 0.058], [-0.06, 0.019, -0.012], [0.024, -0.029, 0.065], [-0.049, -0.033, -0.027], [-0.022, -0.049, 0.024], [0.041, 0.072, 0.051], [-0.017, 0.045, -0.012], [-0.042, -0.111, -0.085], [0.065, 0.018, 0.008], [-0.023, 0.021, -0.067], [0.032, -0.03, 0.066], [-0.017, 0.011, -0.001], [-0.043, -0.074, 0.02], [0.047, -0.016, -0.059], [0.03, -0.016, 0.005], [0.005, 0.007, 0.067]],
 "forces": [[-67.2, -160.2, 119.3], [28.8, 203.5, -147.5], [-127.1, -16.6, 153.3], [23.2, -113.1, 38.8], [-37.4, 3.0, -15.4], [-2.1, -53.8, 16.8], [15.5, 45.2, -12.5], [54.4, -76.7, -24.0], [-41.0, 61.0, 59.5], [13.6, -12.3, -23.4], [-31.9, -79.0, -43.4], [-70.4, 41.9, -14.3], [-1.2, 12.4, -56.0], [39.2, 62.3, -71.3], [50.9, 27.3, 4.1], [-5.1, 0.6, -38.0], [18.6, 41.3, 6.6], [20.1, 15.7, -42.4], [20.2, -27.7, -20.7], [16.9, -2.3, -3.9], [-16.4, 50.7, 23.7], [0.6, -5.4, 10.3], [42.1, 25.7, 16.1], [9.0, 0.6, -3.4], [14.3, -21.0, 20.0], [29.8, -19.6, -8.0], [-7.5, -20.8, 29.0], [6.3, 17.4, 29.9], [4.1, 0.3, -3.0]],
 "work": [[10.2], [16.2], [5.7], [3.0], [0.7], [0.4], [1.6], [4.9], [1.6], [0.3], [3.6], [4.5], [1.3], [0.6], [1.3], [1.3], [1.2], [1.1], [1.1], [0.2], [3.5], [0.0], [0.8], [0.0], [0.2], [0.0], [0.9], [0.0], [0.1]]}

Sum of the work: 66.3 kcal/mol. Energy above the relaxed shape: 65.6 kcal/mol

O=CN(C[C@@H]1CO1)CC(F)(F)F:

{"atoms": ["O", "C", "N", "C", "C", "C", "O", "C", "C", "F", "F", "F", "H", "H", "H", "H", "H", "H", "H", "H"],
 "positions": [[1.002, -0.985, 2.68], [0.326, -0.244, 2.002], [-0.022, -0.014, 0.923], [1.043, -0.299, -0.089], [0.842, -1.451, -0.783], [1.087, -1.665, -2.139], [-0.243, -1.476, -1.818], [-1.318, 0.678, 0.433], [-1.215, 2.263, 0.323], [-0.917, 2.571, 1.508], [-0.167, 2.645, -0.416], [-2.201, 2.687, -0.249], [-0.86, -0.079, 2.913], [1.987, -0.286, 0.573], [1.004, 0.516, -0.85], [0.805, -2.338, -0.008], [1.687, -0.819, -2.655], [1.365, -2.713, -2.5], [-1.286, 0.297, -0.868], [-2.199, 0.405, 0.802]],
 "displacements": [[0.012, -0.128, 0.021], [0.289, 0.042, -0.173], [0.03, -0.11, 0.053], [0.01, -0.068, -0.047], [0.073, 0.065, -0.017], [-0.07, 0.021, 0.024], [-0.034, -0.04, -0.005], [-0.053, 0.0, 0.076], [-0.007, 0.073, 0.014], [0.111, -0.142, -0.015], [0.046, 0.012, 0.051], [0.15, 0.009, -0.07], [-0.003, -0.062, 0.158], [0.048, 0.033, 0.018], [-0.148, -0.064, -0.091], [0.133, 0.059, 0.133], [0.037, 0.05, 0.019], [0.01, -0.035, 0.044], [0.176, -0.014, -0.219], [-0.091, -0.007, -0.191]],
 "forces": [[64.7, 6.5, -36.2], [-80.0, -90.8, 416.2], [-90.8, 93.7, -326.4], [29.1, 133.1, 35.7], [-46.8, -159.5, 48.9], [78.6, -18.5, -80.7], [-1.8, 14.3, 21.8], [136.5, 4.7, -167.7], [121.2, -166.2, -5.8], [-10.2, 72.0, 89.4], [23.4, 3.7, -16.3], [-128.4, 69.7, -32.7], [43.8, 18.7, -48.3], [-25.2, -3.2, -36.2], [11.2, 1.1, 21.4], [-3.0, 27.4, -47.4], [-31.2, -31.1, 9.2], [-8.6, 36.9, 10.5], [-10.0, 22.9, 93.3], [-72.3, -35.2, 51.4]],
 "work": [[0.4], [49.5], [15.2], [5.2], [7.3], [3.9], [0.3], [10.0], [6.5], [6.3], [-0.1], [8.2], [4.5], [1.0], [1.8], [2.5], [1.3], [0.5], [11.3], [1.5]]}

Sum of the work: 137.0 kcal/mol. Energy above the relaxed shape: 152.2 kcal/mol